**Bonds broken and formed, calculated (gas phase, 298.15 K, bond dissociation enthalpies in kJ/mol, from a machine-learned potential, ±1.9 kJ/mol)**

COOCC(=O)OC + methane (C) → ethane (CC) + COC(=O)COO
Broken: C-O in COOCC(=O)OC 293.7, C-H in methane (C) 438.0
Formed: C-C in ethane (CC) 376.5, O-H in COC(=O)COO 378.2
ΔH = 731.7 - 754.7 = -23.0 kJ/mol

COOCC(C)=O + water (O) → CC(=O)CO + methyl hydroperoxide (COO)
Broken: C-O in COOCC(C)=O 259.6, O-H in water (O) 496.4
Formed: C-O in CC(=O)CO 378.1, O-H in methyl hydroperoxide (COO) 357.1
ΔH = 756.0 - 735.2 = 20.8 kJ/mol

COOCC(C)C + water (O) → methanol (CO) + CC(C)COO
Broken: C-O in COOCC(C)C 277.5, O-H in water (O) 496.4
Formed: C-O in methanol (CO) 384.1, O-H in CC(C)COO 355.7
ΔH = 773.9 - 739.8 = 34.1 kJ/mol

COOCC(F)(F)F + hydrogen ([H][H]) → OCC(F)(F)F + methanol (CO)
Broken: O-O in COOCC(F)(F)F 162.3, H-H in hydrogen ([H][H]) 435.4
Formed: O-H in OCC(F)(F)F 449.6, O-H in methanol (CO) 438.1
ΔH = 597.7 - 887.7 = -290.0 kJ/mol

COOCF + methane (C) → CCF + methyl hydroperoxide (COO)
Broken: C-O in COOCF 321.5, C-H in methane (C) 438.0
Formed: C-C in CCF 388.2, O-H in methyl hydroperoxide (COO) 357.1
ΔH = 759.5 - 745.3 = 14.2 kJ/mol